Calculated reaction energies (isolated molecules, 298.15 K, machine-learned potential, ±0.7 kcal/mol):

reaction	type	heat of reaction (kcal/mol)
NC1CCCC(c2ccccc2)N1 + ClCl -> NC1CCCC(Cl)(c2ccccc2)N1 + Cl	chlorination of a saturated carbon	-35.3
NC1CCCC(c2ccccc2)N1 + ClCl -> NC1CCCC(c2cccc(Cl)c2)N1 + Cl	chlorination of the aromatic ring	-27.3
NC1CCCC(c2ccccc2)N1 + O[N+](=O)[O-] -> NC1CCCC(c2cccc([N+](=O)[O-])c2)N1 + O	nitration of the aromatic ring with nitric acid	-31.1
NC1CCCC(c2ccccc2)N1 + O[N+](=O)[O-] -> NC1CCCC(c2ccc([N+](=O)[O-])cc2)N1 + O	nitration of the aromatic ring with nitric acid	-31.1
NC1CCCCN1 + ClCl -> NC1NCCCC1Cl + Cl	chlorination of a saturated carbon	-32.8
NC1CCCCN1 + ClCl -> NC1(Cl)CCCCN1 + Cl	chlorination of a saturated carbon	-39.0
NCC1CCCC(Br)N1 + ClCl -> NC(Cl)C1CCCC(Br)N1 + Cl	chlorination of a saturated carbon	-34.2
NCC1CCCC(Br)N1 + ClCl -> NCC1(Cl)CCCC(Br)N1 + Cl	chlorination of a saturated carbon	-30.2
NCC1CCCC(Br)N1 + C -> CC1CCCC(Br)N1 + CN	exchange of groups with methane	6.3
NCC1CCCC(Br)N1 -> NCC1CCC=CN1 + Br	loss of hydrogen bromide	19.8
NCC1CCCC(C(=O)O)N1 + ClCl -> NCC1CCC(Cl)C(C(=O)O)N1 + Cl	chlorination of a saturated carbon	-29.5
NCC1CCCC(C(=O)O)N1 -> NCC1CCCCN1 + O=C=O	loss of carbon dioxide	-4.4
NCC1CCCC(C(=O)O)N1 + ClCl -> NCC1NC(C(=O)O)CCC1Cl + Cl	chlorination of a saturated carbon	-31.4
NCC1CCCC(C(=O)O)N1 + C -> CC1CCCC(C(=O)O)N1 + CN	exchange of groups with methane	5.2
NCC1CCCC(C(F)(F)F)N1 + ClCl -> NCC1CCC(Cl)C(C(F)(F)F)N1 + Cl	chlorination of a saturated carbon	-27.2
NCC1CCCC(C(F)(F)F)N1 + C -> CC1CCCC(CN)N1 + FC(F)F	exchange of groups with methane	7.8
NCC1CCCC(C(F)(F)F)N1 + C -> CC1CCCC(C(F)(F)F)N1 + CN	exchange of groups with methane	5.8
NCC1CCCC(C(F)(F)F)N1 + ClCl -> NCC1(Cl)CCCC(C(F)(F)F)N1 + Cl	chlorination of a saturated carbon	-36.9
NCC1CCCC(C=O)N1 + C -> C=O + CC1CCCC(CN)N1	exchange of groups with methane	8.7
NCC1CCCC(C=O)N1 + ClCl -> NC(Cl)C1CCCC(C=O)N1 + Cl	chlorination of a saturated carbon	-35.9
NCC1CCCC(C=O)N1 + O -> NCC1CCCC(C(O)O)N1	hydration of the carbonyl group	-8.9
NCC1CCCC(C=O)N1 + CO -> COC(O)C1CCCC(CN)N1	addition of methanol to the carbonyl group	-14.5
NCC1CCCC(Cc2ccccc2)N1 + ClCl -> NCC1CCCC(Cc2ccccc2Cl)N1 + Cl	chlorination of the aromatic ring	-28.8
NCC1CCCC(Cc2ccccc2)N1 + ClCl -> NCC1CCCC(Cc2cccc(Cl)c2)N1 + Cl	chlorination of the aromatic ring	-28.5
NCC1CCCC(Cc2ccccc2)N1 + O[N+](=O)[O-] -> NCC1CCCC(Cc2cccc([N+](=O)[O-])c2)N1 + O	nitration of the aromatic ring with nitric acid	-29.8
NCC1CCCC(Cc2ccccc2)N1 + ClCl -> NCC1CCCC(C(Cl)c2ccccc2)N1 + Cl	chlorination of a saturated carbon	-26.9
NCC1CCCC(Cl)N1 + ClCl -> NCC1(Cl)CCCC(Cl)N1 + Cl	chlorination of a saturated carbon	-33.8
NCC1CCCC(Cl)N1 + O -> NCC1CCCC(O)N1 + Cl	exchange of chlorine for hydroxyl	6.4
NCC1CCCC(Cl)N1 + ClCl -> NCC1CCCC(Cl)(Cl)N1 + Cl	chlorination of a saturated carbon	-28.4
NCC1CCCC(Cl)N1 -> NCC1CCC=CN1 + Cl	loss of hydrogen chloride	16.9
NCC1CCCC(N)N1 + ClCl -> NCC1CC(Cl)CC(N)N1 + Cl	chlorination of a saturated carbon	-30.2
NCC1CCCC(N)N1 + ClCl -> NCC1NC(N)CCC1Cl + Cl	chlorination of a saturated carbon	-30.6
NCC1CCCC(N)N1 + C -> CC1CCCC(N)N1 + CN	exchange of groups with methane	5.8
NCC1CCCC([N+](=O)[O-])N1 + ClCl -> NC(Cl)C1CCCC([N+](=O)[O-])N1 + Cl	chlorination of a saturated carbon	-30.6
NCC1CCCC([N+](=O)[O-])N1 + 3 [H][H] -> NCC1CCCC(N)N1 + 2 O	reduction of the nitro group with hydrogen	-101.9
NCC1CCCC([N+](=O)[O-])N1 + ClCl -> NCC1(Cl)CCCC([N+](=O)[O-])N1 + Cl	chlorination of a saturated carbon	-34.1
NCC1CCCC([N+](=O)[O-])N1 + C -> CC1CCCC([N+](=O)[O-])N1 + CN	exchange of groups with methane	6.1
NCC1CCCC(c2ccccc2)N1 + O[N+](=O)[O-] -> NCC1CCCC(c2ccc([N+](=O)[O-])cc2)N1 + O	nitration of the aromatic ring with nitric acid	-30.4
NCC1CCCC(c2ccccc2)N1 + ClCl -> NCC1CCCC(c2ccccc2Cl)N1 + Cl	chlorination of the aromatic ring	-28.2
NCC1CCCC(c2ccccc2)N1 + O[N+](=O)[O-] -> NCC1CCCC(c2cccc([N+](=O)[O-])c2)N1 + O	nitration of the aromatic ring with nitric acid	-31.5
NCC1CCCC(c2ccccc2)N1 + ClCl -> NCC1NC(c2ccccc2)CCC1Cl + Cl	chlorination of a saturated carbon	-30.8
NCC1CCCCN1 + C -> CC1CCCCN1 + CN	exchange of groups with methane	4.6
NCC1CCCCN1 + ClCl -> NCC1CCCC(Cl)N1 + Cl	chlorination of a saturated carbon	-38.6
NCC1CCCCN1 + ClCl -> NCC1NCCCC1Cl + Cl	chlorination of a saturated carbon	-32.1